# Calculated tautomeric equilibria (gas phase, 298.15 K, machine-learned potential, ±0.4 kcal/mol)

| tautomer A | tautomer B | ΔH (A to B) (kcal/mol) | ΔG (A to B) (kcal/mol) |
| --- | --- | --- | --- |
| C=C(O)C(O)OCC | CCOC(=O)C(C)O | -26.1 | -26.2 |
| CCOC(O)=C(C)O | CCOC(=O)C(C)O | -26.5 | -26.1 |
| CCOC(O)C(C)=O | CCOC(=O)C(C)O | -13.5 | -13.0 |
| CCOC(O)=C(O)Br | CCOC(=O)C(O)Br | -31.1 | -30.8 |
| CCOC(O)C(=O)Br | CCOC(=O)C(O)Br | -11.9 | -11.4 |
| CCOC(=O)C(=O)C(O)OC | CCOC(=O)C(O)C(=O)OC | -18.1 | -17.9 |
| CCOC(=O)C(O)=C(O)OC | CCOC(=O)C(O)C(=O)OC | -13.6 | -14.1 |
| CCOC(O)=C(O)C(=O)OC | CCOC(=O)C(O)C(=O)OC | -13.4 | -13.9 |
| CCOC(O)C(=O)C(=O)OC | CCOC(=O)C(O)C(=O)OC | -18.0 | -17.7 |
| CCOC(O)=C(O)C(C)C | CCOC(=O)C(O)C(C)C | -27.7 | -27.5 |
| CCOC(O)C(=O)C(C)C | CCOC(=O)C(O)C(C)C | -14.9 | -14.5 |
| CCOC(O)C(O)=C(C)C | CCOC(=O)C(O)C(C)C | -24.7 | -23.9 |
| CCOC(O)C(=O)C(F)(F)F | CCOC(=O)C(O)C(F)(F)F | -21.9 | -21.2 |
| CCOC(O)=C(O)C(F)(F)F | CCOC(=O)C(O)C(F)(F)F | -27.2 | -26.9 |
| CCOC(O)C(O)=C1CC1 | CCOC(=O)C(O)C1CC1 | -35.7 | -34.9 |
| CCOC(O)=C(O)C1CC1 | CCOC(=O)C(O)C1CC1 | -27.0 | -26.2 |
| CCOC(O)C(=O)C1CC1 | CCOC(=O)C(O)C1CC1 | -11.3 | -10.8 |
| CCOC(=O)C(=O)CO | CCOC(=O)C(O)C=O | -0.4 | -0.5 |
| CCOC(O)C(=O)C=O | CCOC(=O)C(O)C=O | -18.0 | -17.9 |
| CCOC(=O)C(O)=CO | CCOC(=O)C(O)C=O | 2.7 | 2.1 |
| CCOC(O)=C(O)C=O | CCOC(=O)C(O)C=O | -9.6 | -10.1 |
| CCOC(O)C(=O)CC | CCOC(=O)C(O)CC | -13.7 | -12.9 |
| CCOC(O)=C(O)CC | CCOC(=O)C(O)CC | -27.2 | -26.3 |
| CC=C(O)C(O)OCC | CCOC(=O)C(O)CC | -24.3 | -23.6 |
| CCOC(O)C(O)=CO | CCOC(=O)C(O)CO | -23.4 | -23.2 |
| CCOC(O)C(=O)CO | CCOC(=O)C(O)CO | -16.8 | -16.3 |
| CCOC(O)C(O)C=O | CCOC(=O)C(O)CO | -16.3 | -16.3 |
| CCOC(O)=C(O)CO | CCOC(=O)C(O)CO | -28.5 | -28.3 |
| CCOC(O)C(=O)Cl | CCOC(=O)C(O)Cl | -11.3 | -10.7 |
| CCOC(O)=C(O)Cl | CCOC(=O)C(O)Cl | -31.4 | -30.6 |
| CCOC(=O)C(O)N=C(C)O | CCOC(=O)C(O)NC(C)=O | -11.2 | -12.1 |
| CCOC(O)C(O)=NC(C)=O | CCOC(=O)C(O)NC(C)=O | -15.5 | -16.1 |
| CCOC(O)C(=O)NC(C)=O | CCOC(=O)C(O)NC(C)=O | -7.8 | -8.8 |
| C=C(O)NC(O)C(=O)OCC | CCOC(=O)C(O)NC(C)=O | -26.0 | -27.0 |
| CCOC(O)C(=O)S | CCOC(=O)C(O)S | -8.7 | -9.1 |
| CCOC(O)C(O)=S | CCOC(=O)C(O)S | -12.8 | -13.2 |
| CCOC(O)=C(O)S | CCOC(=O)C(O)S | -25.3 | -25.3 |